Conformers of CP(C)[C@@H]1CN1c1ccc(N)cc1, computed (gas phase, atoms numbered as in the SMILES, hydrogens last, ±0.4 kJ/mol)

conformer: shape, energy above the lowest (kJ/mol)
1: C1-P2-C4-C5 134°; C5-N6-C7-C8 -55°; C9-C10-N11-H25 28°, 0.0
2: C1-P2-C4-C5 150°; C5-N6-C7-C8 -59°; C9-C10-N11-H25 155°, 2.8
3: C1-P2-C4-C5 21°; C5-N6-C7-C8 130°; C9-C10-N11-H25 29°, 5.4
4: C1-P2-C4-C5 -93°; C5-N6-C7-C8 -148°; C9-C10-N11-H25 30°, 8.3
5: C1-P2-C4-C5 -93°; C5-N6-C7-C8 -137°; C9-C10-N11-H25 -28°, 11.2